**Proton affinities, computed (isolated molecules, 298.15 K, from a machine-learned potential, ±0.6 kcal/mol)**

CC(=O)c1ccc2cc(-c3ccccc3)oc2c1:

ion formed: atom; proton affinity (kcal/mol)
CC(=[OH+])c1ccc2cc(-c3ccccc3)oc2c1: O; 215.6

COC(=O)n1nnc(C(Cl)C(C)C)n1:

COC(=O)n1n[nH+]c(C(Cl)C(C)C)n1: N; 208.2
COC(=O)n1nnc(C(Cl)C(C)C)[nH+]1: N; 200.1
COC(=O)n1nc(C(Cl)C(C)C)n[nH+]1: N; 195.3
COC(=[OH+])n1nnc(C(Cl)C(C)C)n1: O; 189.8
C[OH+]C(=O)n1nnc(C(Cl)C(C)C)n1: O; 168.4

NC1OCC(B(O)O)(S(N)(=O)=O)S1:

NS(=O)(=O)C1(B(O)O)COC([NH3+])S1: N; 220.1
NC1OCC(B(O)O)(S(N)(=O)=[OH+])S1: O; 195.7